Proton affinities (computed, gas phase, 298.15 K, machine-learned potential, ±2 kJ/mol):

**CSc1nccc(S)n1**

ion formed	atom	proton affinity (kJ/mol)
CSc1nc(S)cc[nH+]1	N	927
CSc1nccc(S)[nH+]1	N	906
C[SH+]c1nccc(S)n1	S	819
CSc1nccc([SH2+])n1	S	757

**COC1C(C(=O)Nc2snnc2O)CCC1S(N)(=O)=O**

ion formed	atom	proton affinity (kJ/mol)
COC1C(C(=O)Nc2s[nH+]nc2O)CCC1S(N)(=O)=O	N	938
COC1C(C(=O)Nc2sn[nH+]c2O)CCC1S(N)(=O)=O	N	911
COC1C(C(=[OH+])Nc2snnc2O)CCC1S(N)(=O)=O	O	881
COC1C(C(=O)Nc2snnc2O)CCC1S(N)(=O)=[OH+]	O	837

**NCCC(=O)CC(F)(F)F**

ion formed	atom	proton affinity (kJ/mol)
[NH3+]CCC(=O)CC(F)(F)F	N	923